# Torsional profiles, calculated (gas phase, the rest relaxed at each angle, atoms numbered as in the SMILES, hydrogens last, ±0.004 eV)

## CN(C)[C@@H]1CC[C@@H]1c1ccncc1

C6-C7-C8-C9 angle (degrees): relative energy (eV)
0: 0.076
30: 0.139
60: 0.076
90: 0.021
120: 0.000
150: 0.008
180: 0.077
210: 0.137
240: 0.073
270: 0.025
300: 0.001
330: 0.007

## CS(=O)(=O)[C@@H]1CS1

C1-S2-C5-C6 angle (degrees): relative energy (eV)
0: 0.190
30: 0.101
60: 0.102
90: 0.117
120: 0.026
150: 0.011
180: 0.120
210: 0.232
240: 0.141
270: 0.073
300: 0.136
330: 0.248

## NC(=S)C[SiH3]

N1-C2-C4-Si5 angle (degrees): relative energy (eV)
0: 0.192
30: 0.110
60: 0.032
90: 0.003
120: 0.008
150: 0.032
180: 0.046
210: 0.032
240: 0.008
270: 0.003
300: 0.032
330: 0.110

## COC(=O)C=S

C1-O2-C3-O4 angle (degrees): relative energy (eV)
0: 0.000
30: 0.131
60: 0.409
90: 0.584
120: 0.473
150: 0.361
180: 0.326
210: 0.361
240: 0.473
270: 0.584
300: 0.409
330: 0.131

## N/N=C/c1ccccc1

N2-C3-C4-C5 angle (degrees): relative energy (eV)
0: 0.000
30: 0.041
60: 0.163
90: 0.250
120: 0.164
150: 0.041
180: 0.000
210: 0.041
240: 0.164
270: 0.250
300: 0.163
330: 0.041

## O=CCc1ccc(Cl)cc1

O1-C2-C3-C4 angle (degrees): relative energy (eV)
0: 0.027
30: 0.045
60: 0.065
90: 0.022
120: 0.000
150: 0.019
180: 0.040
210: 0.019
240: 0.000
270: 0.022
300: 0.065
330: 0.045